Computed binding of pairs of molecules (gas phase, best geometry found, against the relaxed molecules far apart, machine-learned potential, ±0.1 kcal/mol):

pair                               binding energy (kcal/mol)
OCC[SiH2]C[SiH3] with N#Cc1ccccc1  7.3
C[P@@H][Si](C)(C)C with Oc1ccccc1  6.4
C=CC(=S)CBr with CNC               3.0
N/N=C/C1CC1 with O=c1cccc[nH]1     12.2
C#C/C(C)=N/O with CNC(C)=O         5.4
CC(=O)O with CBr                   6.0
C1CCOC1 with CP                    3.1
O=C(Cl)[C@@H]1CO1 with CS          5.1